# Conformers of CC(C)Cc1nc(S(N)(=O)=O)ncc1N, calculated (isolated molecules, atoms numbered as in the SMILES, hydrogens last, ±0.4 kJ/mol)

| conformer | shape | ΔE (kJ/mol) |
| --- | --- | --- |
| 1 | C1-C2-C4-C5 -65°; C2-C4-C5-N6 -78°; N6-C7-S8-N9 -131°; C7-S8-N9-H25 -100°; C13-C14-N15-H28 150° | 0.00 |
| 2 | C1-C2-C4-C5 64°; C2-C4-C5-N6 -98°; N6-C7-S8-N9 -133°; C7-S8-N9-H25 -98°; C13-C14-N15-H28 152° | 0.28 |
| 3 | C1-C2-C4-C5 172°; C2-C4-C5-N6 -77°; N6-C7-S8-N9 -55°; C7-S8-N9-H25 104°; C13-C14-N15-H28 18° | 0.41 |
| 4 | C1-C2-C4-C5 -66°; C2-C4-C5-N6 101°; N6-C7-S8-N9 -57°; C7-S8-N9-H25 102°; C13-C14-N15-H28 23° | 0.53 |
| 5 | C1-C2-C4-C5 69°; C2-C4-C5-N6 10°; N6-C7-S8-N9 -132°; C7-S8-N9-H25 -98°; C13-C14-N15-H28 154° | 0.59 |